# Conformers, computed (gas phase, atoms numbered as in the SMILES, hydrogens last, ±0.1 kcal/mol)

## NC[C@](F)(Cn1ccnn1)C[C@@]1(CCCl)CCS[C@H](Cl)C1

conformer,shape,ΔE (kcal/mol)
1,H22-N1-C2-C3 -84°; N1-C2-C3-F4 173°; C2-C3-C5-N6 49°; C3-C5-N6-C7 76°; C2-C3-C11-C12 -53°; C11 on C12 equatorial; C13 on C12 axial; Cl20 on C19 axial,0.00
2,H22-N1-C2-C3 -168°; N1-C2-C3-F4 -59°; C2-C3-C5-N6 -76°; C3-C5-N6-C7 -129°; C2-C3-C11-C12 -140°,2.94
3,H22-N1-C2-C3 155°; N1-C2-C3-F4 176°; C2-C3-C5-N6 50°; C3-C5-N6-C7 78°; C2-C3-C11-C12 -138°,3.34
4,H22-N1-C2-C3 48°; N1-C2-C3-F4 -57°; C2-C3-C5-N6 -72°; C3-C5-N6-C7 -101°; C2-C3-C11-C12 -146°; C11 on C12 equatorial; C13 on C12 axial; Cl20 on C19 axial,3.88
5,H22-N1-C2-C3 165°; N1-C2-C3-F4 60°; C2-C3-C5-N6 -74°; C3-C5-N6-C7 -161°; C2-C3-C11-C12 -179°,4.93

## NC[C@](F)(Cn1ccnn1)C[C@@]1(CCCl)CCS[C@@H](Cl)C1

conformer,shape,ΔE (kcal/mol)
1,H22-N1-C2-C3 178°; N1-C2-C3-F4 -62°; C2-C3-C5-N6 50°; C3-C5-N6-C7 73°; C2-C3-C11-C12 53°; C11 on C12 equatorial; C13 on C12 axial; Cl20 on C19 equatorial,0.00
2,H22-N1-C2-C3 178°; N1-C2-C3-F4 59°; C2-C3-C5-N6 -58°; C3-C5-N6-C7 94°; C2-C3-C11-C12 -96°; C11 on C12 equatorial; C13 on C12 axial; Cl20 on C19 equatorial,0.06
3,H22-N1-C2-C3 172°; N1-C2-C3-F4 57°; C2-C3-C5-N6 177°; C3-C5-N6-C7 -83°; C2-C3-C11-C12 -110°,0.69
4,H22-N1-C2-C3 -88°; N1-C2-C3-F4 175°; C2-C3-C5-N6 49°; C3-C5-N6-C7 77°; C2-C3-C11-C12 -54°,1.42
5,H22-N1-C2-C3 -169°; N1-C2-C3-F4 176°; C2-C3-C5-N6 53°; C3-C5-N6-C7 -88°; C2-C3-C11-C12 -139°; C11 on C12 equatorial; C13 on C12 axial; Cl20 on C19 equatorial,2.19

## NCC(F)(F)[C@H]1CCCS1

conformer,shape,ΔE (kcal/mol)
1,H11-N1-C2-C3 -61°; N1-C2-C3-F4 -58°; C2-C3-C6-C7 -177°,0.00
2,H11-N1-C2-C3 -60°; N1-C2-C3-F4 -56°; C2-C3-C6-C7 -179°,0.20
3,H11-N1-C2-C3 -74°; N1-C2-C3-F4 177°; C2-C3-C6-C7 -179°,0.31
4,H11-N1-C2-C3 -52°; N1-C2-C3-F4 177°; C2-C3-C6-C7 -172°,0.34
5,H11-N1-C2-C3 -57°; N1-C2-C3-F4 -55°; C2-C3-C6-C7 -56°,0.68